Computed tautomeric equilibria (isolated molecules, 298.15 K, ±0.3 kcal/mol)

tautomer A	tautomer B	ΔH (A to B) (kcal/mol)	ΔG (A to B) (kcal/mol)	B at equilibrium (%)
C[SiH2]NC(C)=O	C=C(O)N[SiH2]C	24.1	24.5	<1
C[SiH2]NC(C)=O	C[SiH2]N=C(C)O	15.0	15.3	<1